**Reaction enthalpies from bond strengths (computed, isolated molecules, 298.15 K, bond dissociation enthalpies in kJ/mol, from a machine-learned potential, ±2 kJ/mol)**

NC(=O)N1CCC(C(=O)O)CC1=O + methane, C -> methylamine, CN + O=CN1CCC(C(=O)O)CC1=O; broken N-C in NC(=O)N1CCC(C(=O)O)CC1=O 434.1, C-H in methane, C 438.0; formed N-C in methylamine, CN 352.4, C-H in O=CN1CCC(C(=O)O)CC1=O 407.4; ΔH 872.1 - 759.8 = 112.3 kJ/mol